Calculated binding of pairs of molecules (isolated molecules, best geometry found, against the relaxed molecules far apart, from a machine-learned potential, ±0.1 kcal/mol)

pair                                 energy gained on contact (kcal/mol)
CB(C)CO with CNC (dimethylamine)     3.0
N#CCC(=O)O with CC=O (acetaldehyde)  10.7